Computed enthalpies of isomers (isolated molecules, 298.15 K):

C14H14N2O (±0.7 kcal/mol):

isomer: relative enthalpy (kcal/mol)
COc1ccc(CC(=N)c2ccncc2)cc1: 34.1
NCc1ccnc(CC(=O)c2ccccc2)c1: 17.2
CC(=O)Nc1ccc2ccc(C3CC3)cc2n1: 10.6
NC(=O)c1cccc(NCc2ccccc2)c1: 2.4
O=C(NCc1ccccc1)Nc1ccccc1: 0.0

C8H16N2O3S (±0.2 kcal/mol):

COC(=O)[C@]1(N)N[C@H](O)S[C@@H](C)[C@@H]1C: 3.1
COC(=O)[C@]1(N)N[C@H](O)S[C@@H](C)[C@H]1C: 2.7
COC(=O)[C@]1(N)N[C@H](O)S[C@H](C)[C@@H]1C: 0.8
COC(=O)[C@]1(N)N[C@H](O)S[C@H](C)[C@H]1C: 0.0

C6H10O2S (±0.19 kcal/mol):

O=CC[C@H](S)C[C@H]1CO1: 0.4
O=CC[C@H](S)C[C@@H]1CO1: 0.0